**Bond strengths, computed (isolated molecules, 298.15 K, ±0.6 kcal/mol)**

CSc1cccc2ccc(CO)cc12

| bond | radicals formed | bond dissociation enthalpy (kcal/mol) |
| --- | --- | --- |
| C-H | CSc1[c]ccc2ccc(CO)cc12 + [H] (hydrogen atom) | 113.2 |
| C-H | CSc1cc[c]c2ccc(CO)cc12 + [H] (hydrogen atom) | 113.2 |
| C-H | CSc1cccc2c[c]c(CO)cc12 + [H] (hydrogen atom) | 113.0 |
| C-H | CSc1cccc2ccc(CO)[c]c12 + [H] (hydrogen atom) | 113.0 |
| C-H | CSc1cccc2[c]cc(CO)cc12 + [H] (hydrogen atom) | 112.9 |
| C-H | CSc1c[c]cc2ccc(CO)cc12 + [H] (hydrogen atom) | 112.8 |
| O-H | CSc1cccc2ccc(C[O])cc12 + [H] (hydrogen atom) | 105.5 |
| C-C | CSc1cccc2cc[c]cc12 + [CH2]O | 99.7 |
| C-H | [CH2]Sc1cccc2ccc(CO)cc12 + [H] (hydrogen atom) | 94.4 |
| C-S | C[S] + OCc1ccc2ccc[c]c2c1 | 86.2 |
| C-H | CSc1cccc2ccc([CH]O)cc12 + [H] (hydrogen atom) | 82.3 |
| C-O | [CH2]c1ccc2cccc(SC)c2c1 + [OH] (hydroxyl radical) | 80.7 |
| C-S | [CH3] (methyl radical) + OCc1ccc2cccc([S])c2c1 | 65.1 |

CBN

| bond | radicals formed | bond dissociation enthalpy (kcal/mol) |
| --- | --- | --- |
| B-N | [BH]C + [NH2] (amino radical) | 139.3 |
| N-H | CB[NH] + [H] (hydrogen atom) | 114.6 |
| B-H | C[B]N + [H] (hydrogen atom) | 105.6 |
| C-B | [CH3] (methyl radical) + [BH]N | 104.6 |
| C-H | [CH2]BN + [H] (hydrogen atom) | 97.2 |

O=[N+]([O-])c1ccc(-c2cc[nH]n2)cc1

| bond | radicals formed | bond dissociation enthalpy (kcal/mol) |
| --- | --- | --- |
| C-C | O=[N+]([O-])c1cc[c]cc1 + [c]1cc[nH]n1 | 125.6 |
| C-H | O=[N+]([O-])c1ccc(-c2[c]c[nH]n2)cc1 + [H] (hydrogen atom) | 120.4 |
| C-H | O=[N+]([O-])c1ccc(-c2c[c][nH]n2)cc1 + [H] (hydrogen atom) | 119.9 |
| C-H | O=[N+]([O-])c1[c]cc(-c2cc[nH]n2)cc1 + [H] (hydrogen atom) | 115.4 |
| C-H | O=[N+]([O-])c1c[c]c(-c2cc[nH]n2)cc1 + [H] (hydrogen atom) | 113.1 |
| N-H | O=[N+]([O-])c1ccc(C2=N[N]C=C2)cc1 + [H] (hydrogen atom) | 103.7 |
| C-N | O=[N+][O-] + [c]1ccc(-c2cc[nH]n2)cc1 | 74.6 |

CS(=O)(=O)C1COc2csnc21

| bond | radicals formed | bond dissociation enthalpy (kcal/mol) |
| --- | --- | --- |
| C-H | CS(=O)(=O)C1COc2[c]snc21 + [H] (hydrogen atom) | 119.4 |
| C-H | [CH2]S(=O)(=O)C1COc2csnc21 + [H] (hydrogen atom) | 104.6 |
| C-H | CS(=O)(=O)C1[CH]Oc2csnc21 + [H] (hydrogen atom) | 94.9 |
| C-H | CS(=O)(=O)[C]1COc2csnc21 + [H] (hydrogen atom) | 88.3 |
| C-S | [CH3] (methyl radical) + O=[S](=O)C1COc2csnc21 | 73.4 |
| C-S | C[S](=O)=O + [CH]1COc2csnc21 | 57.4 |